Conformers (calculated, isolated molecules, atoms numbered as in the SMILES, hydrogens last, machine-learned potential, ±0.004 eV)

**CC#C[C@@H](O)/C=C\C(=O)CO**

{"conformer": "1", "shape": "C3-C4-O5-H16 -164°; C3-C4-C6-C7 166°; C6-C7-C8-O9 16°; C7-C8-C10-O11 180°; C8-C10-O11-H21 1°; hydrogen bond O5-H···O9 2.03 Å; hydrogen bond O11-H···O9 2.03 Å", "delta_e_ev": 0.000}
{"conformer": "2", "shape": "C3-C4-O5-H16 59°; C3-C4-C6-C7 -75°; C6-C7-C8-O9 -11°; C7-C8-C10-O11 -179°; C8-C10-O11-H21 0°; hydrogen bond O5-H···O9 1.85 Å; hydrogen bond O11-H···O9 2.02 Å", "delta_e_ev": 0.009}
{"conformer": "3", "shape": "C3-C4-O5-H16 59°; C3-C4-C6-C7 -70°; C6-C7-C8-O9 -17°; C7-C8-C10-O11 -179°; C8-C10-O11-H21 -1°; hydrogen bond O5-H···O9 1.87 Å; hydrogen bond O11-H···O9 2.02 Å", "delta_e_ev": 0.010}
{"conformer": "4", "shape": "C3-C4-O5-H16 -48°; C3-C4-C6-C7 88°; C6-C7-C8-O9 -8°; C7-C8-C10-O11 -180°; C8-C10-O11-H21 0°; hydrogen bond O11-H···O9 2.01 Å", "delta_e_ev": 0.031}
{"conformer": "5", "shape": "C3-C4-O5-H16 -46°; C3-C4-C6-C7 90°; C6-C7-C8-O9 -10°; C7-C8-C10-O11 -179°; C8-C10-O11-H21 -1°; hydrogen bond O11-H···O9 2.01 Å", "delta_e_ev": 0.032}

**CC#C[C@@H](O)/C=C\C(=O)O**

{"conformer": "1", "shape": "C3-C4-O5-H15 -164°; C3-C4-C6-C7 166°; C6-C7-C8-O9 14°; C7-C8-O10-H18 -179°; hydrogen bond O5-H···O9 2.02 Å", "delta_e_ev": 0.000}
{"conformer": "2", "shape": "C3-C4-O5-H15 -164°; C3-C4-C6-C7 166°; C6-C7-C8-O9 14°; C7-C8-O10-H18 -179°; hydrogen bond O5-H···O9 2.03 Å", "delta_e_ev": 0.000}
{"conformer": "3", "shape": "C3-C4-O5-H15 60°; C3-C4-C6-C7 -76°; C6-C7-C8-O9 -8°; C7-C8-O10-H18 -180°; hydrogen bond O5-H···O9 1.83 Å", "delta_e_ev": 0.016}
{"conformer": "4", "shape": "C3-C4-O5-H15 62°; C3-C4-C6-C7 -83°; C6-C7-C8-O9 -1°; C7-C8-O10-H18 -179°; hydrogen bond O5-H···O9 1.82 Å", "delta_e_ev": 0.016}
{"conformer": "5", "shape": "C3-C4-O5-H15 -47°; C3-C4-C6-C7 93°; C6-C7-C8-O9 -6°; C7-C8-O10-H18 180°", "delta_e_ev": 0.043}

**CC#C[C@@H](O)/C=C/C(=O)[Si](C)(C)C**

{"conformer": "1", "shape": "C3-C4-O5-H18 53°; C3-C4-C6-C7 2°; C6-C7-C8-O9 -180°; C7-C8-Si10-C11 60°", "delta_e_ev": 0.000}
{"conformer": "2", "shape": "C3-C4-O5-H18 47°; C3-C4-C6-C7 -127°; C6-C7-C8-O9 -178°; C7-C8-Si10-C11 179°", "delta_e_ev": 0.010}
{"conformer": "3", "shape": "C3-C4-O5-H18 -40°; C3-C4-C6-C7 114°; C6-C7-C8-O9 178°; C7-C8-Si10-C11 63°", "delta_e_ev": 0.020}
{"conformer": "4", "shape": "C3-C4-O5-H18 -48°; C3-C4-C6-C7 15°; C6-C7-C8-O9 -176°; C7-C8-Si10-C11 -63°", "delta_e_ev": 0.025}
{"conformer": "5", "shape": "C3-C4-O5-H18 -41°; C3-C4-C6-C7 -122°; C6-C7-C8-O9 3°; C7-C8-Si10-C11 173°", "delta_e_ev": 0.053}

**CC#C[C@@H](O)/C=C\C(=O)c1ccc(C#N)cc1**

{"conformer": "1", "shape": "C3-C4-O5-H22 -167°; C3-C4-C6-C7 160°; C6-C7-C8-O9 25°; C7-C8-C10-C11 17°; hydrogen bond O5-H···O9 2.04 Å", "delta_e_ev": 0.000}
{"conformer": "2", "shape": "C3-C4-O5-H22 -167°; C3-C4-C6-C7 159°; C6-C7-C8-O9 27°; C7-C8-C10-C11 -165°; hydrogen bond O5-H···O9 2.06 Å", "delta_e_ev": 0.000}
{"conformer": "3", "shape": "C3-C4-O5-H22 62°; C3-C4-C6-C7 -57°; C6-C7-C8-O9 -36°; C7-C8-C10-C11 164°; hydrogen bond O5-H···O9 1.91 Å", "delta_e_ev": 0.017}
{"conformer": "4", "shape": "C3-C4-O5-H22 62°; C3-C4-C6-C7 -101°; C6-C7-C8-O9 22°; C7-C8-C10-C11 -159°; hydrogen bond O5-H···O9 1.84 Å", "delta_e_ev": 0.045}
{"conformer": "5", "shape": "C3-C4-O5-H22 62°; C3-C4-C6-C7 -96°; C6-C7-C8-O9 15°; C7-C8-C10-C11 25°; hydrogen bond O5-H···O9 1.82 Å", "delta_e_ev": 0.045}

**CC#C[C@@H](O)/C=C/C(=O)c1ccc(OC)cc1**

{"conformer": "1", "shape": "C3-C4-O5-H22 43°; C3-C4-C6-C7 -129°; C6-C7-C8-O9 -11°; C7-C8-C10-C11 -12°; C12-C13-O14-C15 0°", "delta_e_ev": 0.000}
{"conformer": "2", "shape": "C3-C4-O5-H22 -42°; C3-C4-C6-C7 -121°; C6-C7-C8-O9 12°; C7-C8-C10-C11 13°; C12-C13-O14-C15 0°", "delta_e_ev": 0.003}
{"conformer": "3", "shape": "C3-C4-O5-H22 59°; C3-C4-C6-C7 0°; C6-C7-C8-O9 -14°; C7-C8-C10-C11 -12°; C12-C13-O14-C15 -179°", "delta_e_ev": 0.004}
{"conformer": "4", "shape": "C3-C4-O5-H22 -42°; C3-C4-C6-C7 -120°; C6-C7-C8-O9 11°; C7-C8-C10-C11 -170°; C12-C13-O14-C15 0°", "delta_e_ev": 0.005}
{"conformer": "5", "shape": "C3-C4-O5-H22 -51°; C3-C4-C6-C7 9°; C6-C7-C8-O9 -12°; C7-C8-C10-C11 167°; C12-C13-O14-C15 179°", "delta_e_ev": 0.037}

**CC#C[C@@H](O)/C=C/C(=O)c1ccccc1**

{"conformer": "1", "shape": "C3-C4-O5-H20 -41°; C3-C4-C6-C7 -121°; C6-C7-C8-O9 12°; C7-C8-C10-C11 -166°", "delta_e_ev": 0.000}
{"conformer": "2", "shape": "C3-C4-O5-H20 -39°; C3-C4-C6-C7 -121°; C6-C7-C8-O9 -7°; C7-C8-C10-C11 166°", "delta_e_ev": 0.000}
{"conformer": "3", "shape": "C3-C4-O5-H20 58°; C3-C4-C6-C7 2°; C6-C7-C8-O9 11°; C7-C8-C10-C11 18°", "delta_e_ev": 0.003}
{"conformer": "4", "shape": "C3-C4-O5-H20 51°; C3-C4-C6-C7 4°; C6-C7-C8-O9 -151°; C7-C8-C10-C11 35°", "delta_e_ev": 0.035}
{"conformer": "5", "shape": "C3-C4-O5-H20 46°; C3-C4-C6-C7 -129°; C6-C7-C8-O9 152°; C7-C8-C10-C11 148°", "delta_e_ev": 0.038}